## Bonds broken and formed (calculated, isolated molecules, 298.15 K, bond dissociation enthalpies in kJ/mol, ±1.8 kJ/mol)

CC(Br)OO + C → CO + CC(O)Br: ΔH -200 kJ/mol
  broken: O-O in CC(Br)OO 190, C-H in C 438
  formed: O-C in CO 384, O-H in CC(O)Br 444

CC(F)OO + N → NO + CC(O)F: ΔH -75 kJ/mol
  broken: O-O in CC(F)OO 184, N-H in N 449
  formed: O-N in NO 266, O-H in CC(O)F 442